Computed effects of one substituent (isolated molecules, 298.15 K, ±0.5 kcal/mol)

**Bond dissociation enthalpy**

{"substituent": "dimethylamino", "molecule": "COP(=O)(OC)c1ccc(N(C)C)cc1", "product": "COP(=O)(OC)c1[c]cc(N(C)C)cc1 + [H]", "bond_dissociation_enthalpy_kcal_per_mol": 112.8}
{"substituent": "H", "molecule": "dimethoxyphosphorylbenzene, COP(=O)(OC)c1ccccc1", "product": "COP(=O)(OC)c1[c]cccc1 + [H]", "bond_dissociation_enthalpy_kcal_per_mol": 113.2}
{"substituent": "formyl", "molecule": "COP(=O)(OC)c1ccc(C=O)cc1", "product": "COP(=O)(OC)c1[c]cc(C=O)cc1 + [H]", "bond_dissociation_enthalpy_kcal_per_mol": 113.4}
{"substituent": "carboxy", "molecule": "COP(=O)(OC)c1ccc(C(=O)O)cc1", "product": "COP(=O)(OC)c1[c]cc(C(=O)O)cc1 + [H]", "bond_dissociation_enthalpy_kcal_per_mol": 113.6}
{"substituent": "methylsulfonyl", "molecule": "COP(=O)(OC)c1ccc(S(C)(=O)=O)cc1", "product": "COP(=O)(OC)c1[c]cc(S(C)(=O)=O)cc1 + [H]", "bond_dissociation_enthalpy_kcal_per_mol": 113.7}

{"substituent": "H", "molecule": "3-cyanopyridine, N#Cc1cccnc1", "product": "N#Cc1c[c]cnc1 + [H]", "bond_dissociation_enthalpy_kcal_per_mol": 113.9}
{"substituent": "dihydroxyboryl", "molecule": "N#Cc1cccnc1B(O)O", "product": "N#Cc1c[c]cnc1B(O)O + [H]", "bond_dissociation_enthalpy_kcal_per_mol": 113.9}
{"substituent": "benzyl", "molecule": "N#Cc1cccnc1Cc1ccccc1", "product": "N#Cc1c[c]cnc1Cc1ccccc1 + [H]", "bond_dissociation_enthalpy_kcal_per_mol": 114.2}
{"substituent": "methylthio", "molecule": "CSc1ncccc1C#N", "product": "CSc1nc[c]cc1C#N + [H]", "bond_dissociation_enthalpy_kcal_per_mol": 114.8}
{"substituent": "hydroperoxy", "molecule": "N#Cc1cccnc1OO", "product": "N#Cc1c[c]cnc1OO + [H]", "bond_dissociation_enthalpy_kcal_per_mol": 115.9}

**Deprotonation enthalpy**

{"substituent": "acetyl", "molecule": "C=CC(OC(C)=N)C(C)=O", "product": "C=C[C-](OC(C)=N)C(C)=O", "deprotonation_enthalpy_kcal_per_mol": 346.6}
{"substituent": "methylsulfonyl", "molecule": "C=CC(OC(C)=N)S(C)(=O)=O", "product": "C=C[C-](OC(C)=N)S(C)(=O)=O", "deprotonation_enthalpy_kcal_per_mol": 347.9}
{"substituent": "methoxycarbonyl", "molecule": "C=CC(OC(C)=N)C(=O)OC", "product": "C=C[C-](OC(C)=N)C(=O)OC", "deprotonation_enthalpy_kcal_per_mol": 349.7}
{"substituent": "carboxy", "molecule": "C=CC(OC(C)=N)C(=O)O", "product": "C=C[C-](OC(C)=N)C(=O)O", "deprotonation_enthalpy_kcal_per_mol": 350.4}
{"substituent": "carbamoyl", "molecule": "C=CC(OC(C)=N)C(N)=O", "product": "C=C[C-](OC(C)=N)C(N)=O", "deprotonation_enthalpy_kcal_per_mol": 350.6}